## Enthalpies of isomers, computed (isolated molecules, 298.15 K, ±0.2 kcal/mol)

### C12H13Br

isomer: relative enthalpy (kcal/mol)
- Cc1ccc(/C=C(/Br)C2CC2)cc1: 0.0
- Cc1ccc(/C=C(\Br)C2CC2)cc1: 0.1

### C8H11NO3

- C=C(C)CC(=O)O/N=C/C(C)=O: 0.0
- C=C(C)CC(=O)O/N=C\C(C)=O: 4.6

### C15H14N2

- C=C(/C=C/c1ccc(N)cc1)c1ccncc1: 0.0
- C=C(/C=C\c1ccc(N)cc1)c1ccncc1: 2.6

### C8H10N2O2

- N#CCCC(=O)O/N=C/C1CC1: 0.0
- N#CCCC(=O)O/N=C\C1CC1: 0.1